## Bonds broken and formed, calculated (isolated molecules, 298.15 K, bond dissociation enthalpies in kJ/mol, ±2 kJ/mol)

NCc1cccc(C(=O)NCC=O)c1 + F → O=CF + CNC(=O)c1cccc(CN)c1
Broken: C-C in NCc1cccc(C(=O)NCC=O)c1 322.9, F-H in F 570.3
Formed: C-F in O=CF 504.0, C-H in CNC(=O)c1cccc(CN)c1 389.6
ΔH = 893.2 - 893.6 = -0.4 kJ/mol

CSCOC(=O)NCC(C)=O + N → CC(N)=O + CNC(=O)OCSC
Broken: C-C in CSCOC(=O)NCC(C)=O 324.1, N-H in N 448.6
Formed: C-N in CC(N)=O 410.2, C-H in CNC(=O)OCSC 390.7
ΔH = 772.7 - 800.9 = -28.2 kJ/mol

NC(=O)CN=CCCO + C → CO + CCC=NCC(N)=O
Broken: O-C in NC(=O)CN=CCCO 403.5, C-H in C 438.0
Formed: O-C in CO 384.1, C-H in CCC=NCC(N)=O 426.5
ΔH = 841.5 - 810.6 = 30.9 kJ/mol

CC(=O)c1cocc1O + O → OO + CC(=O)c1ccoc1
Broken: O-C in CC(=O)c1cocc1O 498.8, O-H in O 496.4
Formed: O-O in OO 209.5, C-H in CC(=O)c1ccoc1 505.2
ΔH = 995.2 - 714.7 = 280.5 kJ/mol